# Computed reaction enthalpies from bond strengths (isolated molecules, 298.15 K, bond dissociation enthalpies in kJ/mol, ±2 kJ/mol)

CC(C)(C)c1cc(C(=O)Nc2cnco2)no1 + hydrogen, [H][H] -> CC(C)(C)c1ccno1 + O=CNc1cnco1; broken C-C in CC(C)(C)c1cc(C(=O)Nc2cnco2)no1 454.9, H-H in hydrogen, [H][H] 435.4; formed C-H in CC(C)(C)c1ccno1 487.5, C-H in O=CNc1cnco1 399.9; ΔH 890.3 - 887.4 = 2.9 kJ/mol

CC(C)(C)c1csc(CO)n1 + chloromethane, CCl -> neopentane, CC(C)(C)C + OCc1nc(Cl)cs1; broken C-C in CC(C)(C)c1csc(CO)n1 438.0, C-Cl in chloromethane, CCl 349.7; formed C-C in neopentane, CC(C)(C)C 366.4, C-Cl in OCc1nc(Cl)cs1 406.1; ΔH 787.7 - 772.5 = 15.2 kJ/mol

CC(=O)OCC(=N)N + chlorine, ClCl -> NCl + CC(=O)OCC(=N)Cl; broken N-C in CC(=O)OCC(=N)N 409.2, Cl-Cl in chlorine, ClCl 242.0; formed N-Cl in NCl 256.4, C-Cl in CC(=O)OCC(=N)Cl 361.8; ΔH 651.2 - 618.2 = 33.0 kJ/mol

C=CCCCC(C)(C)C + water, O -> tert-butanol, CC(C)(C)O + C=CCCC; broken C-C in C=CCCCC(C)(C)C 359.4, O-H in water, O 496.4; formed C-O in tert-butanol, CC(C)(C)O 402.1, C-H in C=CCCC 424.7; ΔH 855.8 - 826.8 = 29.0 kJ/mol

CN(CF)C(=O)CO + hydrogen, [H][H] -> CN(C=O)CF + methanol, CO; broken C-C in CN(CF)C(=O)CO 354.3, H-H in hydrogen, [H][H] 435.4; formed C-H in CN(C=O)CF 396.4, C-H in methanol, CO 401.6; ΔH 789.7 - 798.0 = -8.3 kJ/mol